Computed positions (pm) and forces (nN, ±0.014), distorted molecules. Atoms in the order of the SMILES, hydrogens last

O[C@@H](CS)Cc1ccccc1:

Energy above the relaxed shape: 292 zJ

atom x y z Fx Fy Fz
O1 -58.4 328.5 2.2 0.496 -0.651 -3.529
C2 -7.9 198.1 -9.0 5.333 1.590 -5.480
C3 103.6 176.9 87.4 -0.635 -0.745 3.399
S4 45.5 179.7 265.5 2.970 5.641 -0.320
C5 -110.9 93.7 -17.6 1.944 -2.136 2.722
C6 -56.2 -45.3 -38.7 0.947 2.578 -3.303
C7 -58.7 -134.8 59.9 0.978 -7.442 0.666
C8 -4.0 -275.9 35.1 -1.362 8.274 0.639
C9 63.7 -296.3 -78.5 -0.725 -1.962 -3.285
C10 55.7 -198.8 -185.3 3.825 -3.557 -3.450
C11 5.9 -76.0 -169.3 -2.329 -3.604 9.404
H12 -81.7 326.5 90.4 -1.894 1.432 5.050
H13 53.0 200.5 -107.1 -1.719 -0.233 1.426
H14 147.0 80.0 84.0 0.664 -1.311 -1.086
H15 183.3 250.6 79.1 -0.492 0.212 0.173
H16 -19.6 74.0 273.6 -2.408 -4.452 -0.389
H17 -163.1 100.1 74.6 -1.186 -0.530 1.660
H18 -178.0 120.9 -88.9 -3.008 1.101 -3.691
H19 -110.1 -122.9 154.6 0.106 0.665 -0.181
H20 -10.6 -342.7 113.4 -0.142 -2.334 2.130
H21 97.4 -400.5 -97.5 0.211 1.712 -0.209
H22 101.4 -225.0 -290.0 -1.365 0.536 3.496
H23 -0.2 -7.8 -239.0 -0.211 5.212 -5.839

C1=C[C@@H]([C@H]2CO2)CO1:

Energy above the relaxed shape: 908 zJ

atom x y z Fx Fy Fz
C1 181.2 57.3 53.5 3.334 -8.316 3.545
C2 141.5 -71.3 -1.3 1.091 11.939 0.379
C3 27.8 -17.8 -72.7 -7.104 -2.498 -7.543
C4 -94.9 -93.7 -18.4 5.648 -4.723 -2.936
C5 -167.8 -42.3 88.9 8.328 0.359 13.648
O6 -212.4 -31.7 -21.1 -13.794 3.638 -21.643
C7 27.1 143.6 -49.2 -17.034 -7.188 -13.232
O8 101.8 169.0 43.6 10.937 0.898 12.445
H9 251.8 47.1 135.7 0.258 2.123 -0.242
H10 187.1 -164.2 -17.1 1.265 -1.306 0.701
H11 10.7 -44.2 -198.1 1.783 1.518 5.043
H12 -107.3 -206.6 -37.1 1.242 2.784 0.234
H13 -136.3 44.4 125.0 2.596 5.668 4.274
H14 -204.7 -107.7 148.9 -4.265 -6.105 6.898
H15 51.0 182.7 -142.4 1.665 1.697 -2.912
H16 -91.4 171.7 -46.6 4.054 -0.486 1.342